**Conformers of Fc1ccc2c(S)c[nH]c2c1, calculated (gas phase, atoms numbered as in the SMILES, hydrogens last, machine-learned potential, ±0.4 kJ/mol)**

conformer  shape               ΔE (kJ/mol)
1          C5-C6-S7-H14 77°    0.00
2          C5-C6-S7-H14 -176°  10.08